# Isomers (calculated, isolated molecules, 298.15 K)

## C11H13NO (±0.2 kcal/mol)

isomer: enthalpy above the lowest of these (kcal/mol)
CC(=O)/C=C(\C)c1ccc(N)cc1: 0.0
CC(=O)/C=C(/C)c1ccc(N)cc1: 1.8

## C18H31NO (±0.9 kcal/mol)

CC(C)(C)[C@]12CO[C@]13C[C@@H](CC1CCCCC1)N[C@@H]3C2: 0.0
CC(C)(C)[C@H]1C[C@H]1/C=C/N1CCCCC[C@H]2CCO[C@@H]21: 9.8

## C7H13NSi (±0.19 kcal/mol)

C[Si](C)(C)/C=C/CC#N: 0.0
C[Si](C)(C)/C=C\CC#N: 1.7